Computed enthalpies of isomers (gas phase, 298.15 K)

C7H13NO (±0.8 kJ/mol)

| isomer | relative enthalpy (kJ/mol) |
| --- | --- |
| C=CCCN(C)/C=C\O | 0.0 |
| C=CCCN(C)/C=C/O | 19.2 |

C5H13O4P (±1.9 kJ/mol)

| isomer | relative enthalpy (kJ/mol) |
| --- | --- |
| CC(C)(C)COP(=O)(O)O | 0.0 |
| COP(=O)(OC)OC(C)C | 100.0 |
| CO[P@](C)(=O)OCCCO | 152.0 |
| COP(=O)(C[C@H](C)O)OC | 163.0 |
| COP(=O)(OC)[C@H](C)CO | 179.7 |
| COP(OC)OCCCO | 324.3 |
| COCCOP(OC)OC | 371.0 |

C17H26N2O2S2 (±1.4 kJ/mol)

| isomer | relative enthalpy (kJ/mol) |
| --- | --- |
| CC(C)[C@H]1CCC[C@@H]1S[C@@]1(CC(=O)c2csnn2)CCCCO1 | 0.0 |
| CC(C)[C@H]1CCC[C@H]1S[C@]1(CC(=O)c2csnn2)CCCCO1 | 1.6 |
| CC(C)[C@H]1CCC[C@@H]1S[C@]1(CC(=O)c2csnn2)CCCCO1 | 5.5 |
| CC(C)[C@H]1CCC[C@H]1S[C@@]1(CC(=O)c2csnn2)CCCCO1 | 13.2 |

C15H25NO4S (±1.3 kJ/mol)

| isomer | relative enthalpy (kJ/mol) |
| --- | --- |
| CC(=O)N1CO[C@H]2OCO[C@@]2(CC[C@@H]2CCCCSC2)C1 | 0.0 |
| CC(=O)N1CO[C@H]2OCO[C@@]2(CC[C@H]2CCCCSC2)C1 | 0.9 |
| CC(=O)N1CO[C@H]2OCO[C@]2(CC[C@H]2CCCCSC2)C1 | 40.3 |
| CC(=O)N1CO[C@H]2OCO[C@]2(CC[C@@H]2CCCCSC2)C1 | 48.7 |

C11H13N3O2 (±1.1 kJ/mol)

| isomer | relative enthalpy (kJ/mol) |
| --- | --- |
| C=C[C@H](N)N/C=C/c1ccc([N+](=O)[O-])cc1 | 0.0 |
| C=C[C@H](N)N/C=C\c1ccc([N+](=O)[O-])cc1 | 3.3 |

C4H9NO (±0.7 kJ/mol)

| isomer | relative enthalpy (kJ/mol) |
| --- | --- |
| N/C=C\CCO | 0.0 |
| N/C=C/CCO | 4.1 |